Bond dissociation enthalpy by substituent (computed, isolated molecules, 298.15 K, machine-learned potential, ±0.6 kcal/mol)

substituent: molecule; product; bond dissociation enthalpy (kcal/mol)
- carbamoyl: N#Cc1cccc(C(N)=O)c1; N#Cc1[c]c(C(N)=O)ccc1 + [H]; 112.6
- aminomethyl: N#Cc1cccc(CN)c1; N#Cc1[c]c(CN)ccc1 + [H]; 114.3
- benzyl: N#Cc1cccc(Cc2ccccc2)c1; N#Cc1[c]c(Cc2ccccc2)ccc1 + [H]; 114.3
- trifluoromethyl: N#Cc1cccc(C(F)(F)F)c1; N#Cc1[c]c(C(F)(F)F)ccc1 + [H]; 116.1
- cyano: N#Cc1cccc(C#N)c1; N#Cc1[c]c(C#N)ccc1 + [H]; 116.5